# Isomers (computed, gas phase, 298.15 K)

## C10H12BNO4 (±3 kJ/mol)

isomer: enthalpy above the lowest of these (kJ/mol)
CO[C@@](O)(CB(O)O)c1ccc(C#N)cc1: 29
C=C[C@@H](C=O)Cn1cccc1C(=O)B(O)O: 135
COc1ccc([C@@H]2C(=O)N[C@@H]2B(O)O)cc1: 71
Nc1ccc(COC(=O)/C=C\B(O)O)cc1: 0

## C6H10F3NO (±2 kJ/mol)

C[C@@H]1CN(C(F)(F)F)CCO1: 45
OC1CCN(C(F)(F)F)CC1: 16
O[C@@H]1CCC[C@@H](C(F)(F)F)N1: 0
ON1CCC(C(F)(F)F)CC1: 137
CN1CCO[C@@H](C(F)(F)F)C1: 87
OC[C@@H]1CCN(C(F)(F)F)C1: 41

## C7H10O4 (±0.9 kJ/mol)

CC(=O)C/C=C/OCC(=O)O: 12
CC(=O)C/C=C\OCC(=O)O: 0

## C13H12FNO2 (±1.1 kJ/mol)

O=[N+]([O-])c1ccc([C@H]2C=C[C@H](CF)C=C2)cc1: 2
O=[N+]([O-])c1ccc([C@H]2C=C[C@@H](CF)C=C2)cc1: 0

## C9H16N2O3 (±1 kJ/mol)

CC(=O)N/C=N/OC(=O)CC(C)(C)C: 11
CC(=O)N/C=N\OC(=O)CC(C)(C)C: 0

## C8H11NO3 (±2 kJ/mol)

NC[C@@H](CC(=O)O)c1ccco1: 0
C=CCCC(=O)/N=C/CC(=O)O: 29

## C14H15NO2 (±3 kJ/mol)

CC(=O)Oc1ccc2ccc(C(C)C)cc2n1: 40
CC(C)(C)c1ccc2ccc(C(=O)O)cc2n1: 0

## C15H18F3NO2 (±1.3 kJ/mol)

O/N=C/c1c(OCC2CCCCC2)cccc1C(F)(F)F: 0
O/N=C\c1c(OCC2CCCCC2)cccc1C(F)(F)F: 1